## Computed enthalpies of isomers (isolated molecules, 298.15 K)

### C7H8F2N2 (±0.5 kcal/mol)

isomer: ΔH relative to the lowest isomer listed (kcal/mol)
NCc1ncccc1C(F)F: 0.0
NNc1cccc(C(F)F)c1: 16.8

### C11H14N2O (±0.6 kcal/mol)

NC(=O)[C@H]1CC[C@@H](c2ccncc2)C1: 0.0
NC(=O)[C@H]1CC[C@@H]1c1ccc(N)cc1: 11.0
CC(=O)N[C@H]1C[C@@H]1c1ccc(N)cc1: 18.6

### C8H13NO3S (±0.2 kcal/mol)

CC(=O)NCOC(=O)[C@H]1C[C@H](C)S1: 0.0
CC(=O)NCOC(=O)[C@H]1C[C@@H](C)S1: 0.4

### C14H12FNO2 (±0.8 kcal/mol)

O=C(Cc1ccc(F)cc1)OCc1ccncc1: 0.0
O/N=C(/Cc1ccc(F)cc1)Oc1ccccc1: 43.5
O=[N+]([O-])c1ccc(CCc2ccc(F)cc2)cc1: 58.4

### C6H4O (±0.3 kcal/mol)

C#Cc1ccoc1: 0.0
C#C/C=C\C=C=O: 12.1

### C18H28N2O2S (±0.3 kcal/mol)

C=C[C@]1(C(=O)[C@H]2CSC[C@@H](/C=N/O)C2)CC[C@H]2C[C@H](CC)[C@H]2N1: 0.0
C=C[C@]1(C(=O)[C@H]2CSC[C@@H](/C=N/O)C2)CC[C@H]2C[C@H](CC)[C@@H]2N1: 7.6
C=C[C@]1(C(=O)[C@H]2CSC[C@H](/C=N/O)C2)CC[C@@H]2C[C@@H](CC)[C@H]2N1: 9.3
C=C[C@]1(C(=O)[C@H]2CSC[C@H](/C=N/O)C2)CC[C@H]2C[C@H](CC)[C@@H]2N1: 11.8

### C11H20S (±0.2 kcal/mol)

C1CCS[C@H]2CCCC[C@@H]2CC1: 0.0
C1CCS[C@H]2CCCC[C@H]2CC1: 0.6

### C11H13ClO (±0.6 kcal/mol)

CC(C)(C)c1cc(Cl)cc(C=O)c1: 0.0
C=CCCOCc1ccc(Cl)cc1: 27.5